## Electron affinities of radicals (calculated, isolated molecules, 298.15 K, ±2 kJ/mol)

radical,anion,electron affinity (kJ/mol)
CS(=O)(=O)C1C[C](C(=O)O)CO1,CS(=O)(=O)C1C[C-](C(=O)O)CO1,210
CS(=O)(=O)[C]1CC(C(=O)O)CO1,CS(=O)(=O)[C-]1CC(C(=O)O)CO1,213
[CH2]S(=O)(=O)C1CC(C(=O)O)CO1,[CH2-]S(=O)(=O)C1CC(C(=O)O)CO1,283
CS(=O)(=O)C1CC(C([O])=O)CO1,CS(=O)(=O)C1CC(C(=O)[O-])CO1,390